Computed enthalpies of homolysis (gas phase, 298.15 K, some bonds left out, machine-learned potential, ±0.02 eV)

CC(=O)NCC(=O)OO:

bond: radicals formed | enthalpy of homolysis (eV)
O-O: CC(=O)NCC([O])=O + [OH] | 1.999
C-O: CC(=O)NC[C]=O + [O]O | 3.558
C-H: CC(=O)N[CH]C(=O)OO + [H] | 3.615
C-C: [CH3] + O=[C]NCC(=O)OO | 3.892
C-N: CC([NH])=O + [CH2]C(=O)OO | 3.913
C-N: C[C]=O + [NH]CC(=O)OO | 4.172
O-H: CC(=O)NCC(=O)O[O] + [H] | 4.195
C-H: [CH2]C(=O)NCC(=O)OO + [H] | 4.277
N-H: CC(=O)[N]CC(=O)OO + [H] | 4.716

OCC1OC1C(F)F:

C-O: [OH] + [CH2]C1OC1C(F)F | 4.013
C-H: O[CH]C1OC1C(F)F + [H] | 4.023
C-C: [CH2]O + FC(F)C1[CH]O1 | 4.081
C-C: OCC1[CH]O1 + F[CH]F | 4.285
C-H: OCC1OC1[C](F)F + [H] | 4.371
C-H: OC[C]1OC1C(F)F + [H] | 4.516
C-H: OCC1O[C]1C(F)F + [H] | 4.562
O-H: [O]CC1OC1C(F)F + [H] | 4.652
C-F: OCC1OC1[CH]F + [F] | 5.134

CC(=O)OC(O)CC=O:

C-C: CC(=O)O[CH]O + [CH2]C=O | 3.624
C-C: [CH2]C(O)OC(C)=O + [CH]=O | 3.675
C-H: CC(=O)OC(O)C[C]=O + [H] | 3.888
C-O: CC([O])=O + O=CC[CH]O | 3.970
C-H: CC(=O)OC(O)[CH]C=O + [H] | 4.111
C-C: [CH3] + O=[C]OC(O)CC=O | 4.137
C-H: CC(=O)O[C](O)CC=O + [H] | 4.231
C-H: [CH2]C(=O)OC(O)CC=O + [H] | 4.298
C-O: C[C]=O + [O]C(O)CC=O | 4.355
C-O: CC(=O)O[CH]CC=O + [OH] | 4.440
O-H: CC(=O)OC([O])CC=O + [H] | 4.724

CC(=O)OCC(C)C(F)(F)F:

C-O: CC([O])=O + [CH2]C(C)C(F)(F)F | 3.837
C-C: [CH2]OC(C)=O + C[CH]C(F)(F)F | 3.855
C-C: CC(=O)OC[CH]C(F)(F)F + [CH3] | 4.014
C-C: [CH3] + CC(CO[C]=O)C(F)(F)F | 4.119
C-H: CC(=O)O[CH]C(C)C(F)(F)F + [H] | 4.275
C-H: [CH2]C(=O)OCC(C)C(F)(F)F + [H] | 4.277
C-C: C[CH]COC(C)=O + F[C](F)F | 4.299
C-H: C[C](COC(C)=O)C(F)(F)F + [H] | 4.302
C-O: C[C]=O + CC(C[O])C(F)(F)F | 4.310
C-H: [CH2]C(COC(C)=O)C(F)(F)F + [H] | 4.460
C-F: CC(=O)OCC(C)[C](F)F + [F] | 5.514

C=CC1CCCCC1CN:

C-C: C=CC1[CH]CCCC1 + [CH2]N | 3.541
C-H: C=C[C]1CCCCC1CN + [H] | 3.690
C-N: [CH2]C1CCCCC1C=C + [NH2] | 3.702
C-H: C=CC1CCCCC1[CH]N + [H] | 4.000
C-H: C=CC1CCCC[C]1CN + [H] | 4.242
C-H: C=CC1C[CH]CCC1CN + [H] | 4.294
N-H: C=CC1CCCCC1C[NH] + [H] | 4.295
C-H: C=CC1CC[CH]CC1CN + [H] | 4.303
C-H: C=CC1CCC[CH]C1CN + [H] | 4.309
C-H: C=CC1[CH]CCCC1CN + [H] | 4.312
C-C: [CH]=C + NCC1[CH]CCCC1 | 4.325
C-H: C=[C]C1CCCCC1CN + [H] | 4.673
C-H: [CH]=CC1CCCCC1CN + [H] | 4.802

CC(C)(C)C[SiH3]:

C-C: C[C](C)C + [CH2][SiH3] | 3.608
C-C: [CH3] + C[C](C)C[SiH3] | 3.679
C-Si: [CH2]C(C)(C)C + [SiH3] | 3.707
Si-H: CC(C)(C)C[SiH2] + [H] | 3.993
C-H: CC(C)(C)[CH][SiH3] + [H] | 4.221
C-H: [CH2]C(C)(C)C[SiH3] + [H] | 4.435

COC(=O)CC(=O)CC(O)CN:

C-C: [CH2]C(=O)OC + NCC(O)C[C]=O | 3.476
C-C: [CH2]C(=O)CC(=O)OC + NC[CH]O | 3.546
C-C: COC(=O)CC(=O)C[CH]O + [CH2]N | 3.550
C-C: COC(=O)C[C]=O + [CH2]C(O)CN | 3.789
C-C: CO[C]=O + [CH2]C(=O)CC(O)CN | 3.799
C-O: [CH3] + NCC(O)CC(=O)CC([O])=O | 3.866
C-N: [CH2]C(O)CC(=O)CC(=O)OC + [NH2] | 3.875
C-H: COC(=O)CC(=O)[CH]C(O)CN + [H] | 4.020
C-H: COC(=O)CC(=O)C[C](O)CN + [H] | 4.043
C-H: COC(=O)[CH]C(=O)CC(O)CN + [H] | 4.072
C-H: COC(=O)CC(=O)CC(O)[CH]N + [H] | 4.102
C-O: COC(=O)CC(=O)C[CH]CN + [OH] | 4.295
C-H: [CH2]OC(=O)CC(=O)CC(O)CN + [H] | 4.338
C-O: C[O] + NCC(O)CC(=O)C[C]=O | 4.382
N-H: COC(=O)CC(=O)CC(O)C[NH] + [H] | 4.398
O-H: COC(=O)CC(=O)CC([O])CN + [H] | 4.752

COC(=O)C1C2CCCC21:

C-O: [CH3] + [O]C(=O)C1C2CCCC21 | 3.786
C-H: COC(=O)C1C2[CH]CCC21 + [H] | 4.190
C-H: COC(=O)C1C2C[CH]CC21 + [H] | 4.228
C-H: [CH2]OC(=O)C1C2CCCC21 + [H] | 4.301
C-O: C[O] + O=[C]C1C2CCCC12 | 4.348
C-C: CO[C]=O + [CH]1C2CCCC12 | 4.510
C-H: COC(=O)[C]1C2CCCC12 + [H] | 4.635
C-H: COC(=O)C1[C]2CCCC21 + [H] | 4.831